**Reaction thermochemistry (computed, gas phase, 298.15 K, ±0.9 kcal/mol)**

| reaction | type | reaction enthalpy (kcal/mol) |
| --- | --- | --- |
| CC(C)C1CC(c2cccc([N+](=O)[O-])c2)CO1 + O (water) = CC(C)C1CC(c2ccccc2)CO1 + O[N+](=O)[O-] (nitric acid) | reverse of the nitration of the aromatic ring with nitric acid | 30.9 |
| CC (ethane) + CCC1CC(c2ccccc2)CO1 = CC(C)C1CC(c2ccccc2)CO1 + C (methane) | reverse of the exchange of groups with methane | -4.6 |